Distorted molecules, calculated positions (Å), displacements from the relaxed shape (Å), forces (kcal/mol/Å, ±0.2) and work on the way back, half of force times distance (kcal/mol). Atoms in the order of the SMILES, hydrogens last

CSCC(=O)O/N=C\[N+](=O)[O-]:

atom x y z dx dy dz Fx Fy Fz work
C1 -2.468 2.081 -0.294 -0.105 -0.089 -0.016 186.7 50.7 201.7 13.7
S2 -1.000 1.895 -1.243 -0.036 0.159 0.084 -26.7 -16.1 -86.4 4.4
C3 0.332 1.623 -0.254 0.000 -0.011 -0.186 38.1 31.2 150.0 14.1
C4 0.008 0.504 0.899 -0.081 0.064 0.094 35.3 -37.8 -63.7 5.6
O5 -0.607 0.437 1.906 -0.043 0.036 0.108 12.9 14.6 -23.5 1.3
O6 0.677 -0.721 0.262 -0.053 -0.069 0.019 -12.8 60.9 11.8 1.6
N7 0.448 -1.836 0.951 0.008 -0.005 0.033 35.7 -85.5 -27.8 0.1
C8 1.085 -2.885 0.414 0.009 -0.077 -0.012 -23.3 88.7 6.9 3.6
N9 2.021 -2.835 -0.803 0.025 -0.115 -0.084 -34.9 54.8 124.1 8.8
O10 2.954 -2.120 -0.673 -0.053 -0.064 -0.082 63.1 40.5 13.5 3.5
O11 1.711 -3.398 -1.747 0.054 -0.037 -0.046 -45.3 -84.6 -117.2 -3.0
H12 -3.175 2.266 -0.880 0.049 0.028 0.058 -141.7 30.6 -104.5 6.1
H13 -2.143 3.062 0.419 0.055 -0.071 0.220 -31.2 -33.1 -47.9 5.0
H14 -2.561 1.513 0.627 -0.019 0.107 0.153 -13.7 -31.5 -19.4 3.0
H15 0.376 2.600 0.665 0.046 0.070 0.117 12.1 -49.4 -65.7 5.3
H16 1.331 1.439 -0.849 0.056 -0.101 -0.250 -50.9 7.9 33.2 6.0
H17 0.865 -3.811 0.808 -0.060 -0.008 -0.003 -3.5 -42.1 14.9 -0.3

Sum of the work: 78.8 kcal/mol. Energy above the relaxed shape: 84.7 kcal/mol

CC#CCOC(=N)Cc1ccco1:

atom x y z dx dy dz Fx Fy Fz work
C1 -5.301 1.909 1.246 -0.011 -0.066 0.017 34.2 87.5 -1.1 3.1
C2 -4.021 1.252 1.266 -0.003 -0.010 -0.025 45.4 -34.4 12.9 0.1
C3 -2.938 0.680 1.322 0.029 0.006 -0.009 -48.9 30.8 3.5 0.6
C4 -1.675 -0.015 1.425 0.034 0.041 0.025 -18.2 -37.3 -21.0 1.3
O5 -0.879 0.417 0.327 0.002 0.039 0.016 28.3 -4.5 0.2 0.1
C6 0.348 -0.202 0.259 0.026 0.019 0.012 -32.9 -3.7 10.1 0.4
N7 0.642 -1.096 1.118 -0.033 0.002 0.028 37.8 0.7 -19.2 0.9
C8 1.099 0.350 -0.915 0.002 0.012 0.009 19.2 -23.7 -15.2 0.2
C9 2.403 -0.403 -1.203 0.041 -0.024 -0.003 -90.8 24.6 3.0 2.2
C10 3.658 -0.157 -0.933 -0.006 -0.037 -0.017 81.0 60.3 40.7 1.7
C11 4.472 -1.218 -1.432 0.054 0.010 -0.008 -88.2 -19.9 -17.5 2.4
C12 3.522 -2.060 -1.975 0.008 0.013 -0.001 20.9 -17.3 -6.2 0.0
O13 2.253 -1.573 -1.843 -0.002 0.002 0.004 18.9 -16.1 -7.5 0.0
H14 -5.249 2.666 0.422 0.030 -0.029 0.008 -5.6 -14.4 9.1 -0.2
H15 -5.500 2.563 2.130 -0.022 0.051 -0.027 8.3 -18.9 -8.4 0.5
H16 -6.125 1.327 1.082 -0.013 0.045 0.022 -43.2 -41.5 -9.1 0.8
H17 -1.186 0.117 2.375 0.005 -0.012 0.035 6.0 3.8 5.1 -0.1
H18 -1.885 -1.116 1.287 -0.017 0.014 -0.033 9.0 22.7 7.9 0.0
H19 1.614 -1.431 0.893 0.004 -0.003 0.018 -27.6 6.2 8.6 0.0
H20 1.298 1.376 -0.677 -0.013 -0.010 0.037 6.8 14.5 -0.3 0.1
H21 0.440 0.351 -1.809 -0.008 0.033 -0.009 9.1 -2.7 13.4 0.1
H22 4.044 0.748 -0.388 0.007 -0.004 0.022 -14.1 -25.9 -16.9 0.2
H23 5.485 -1.387 -1.415 0.003 -0.015 -0.028 45.7 -3.3 3.0 -0.1
H24 3.598 -3.033 -2.464 0.002 -0.013 0.009 -1.2 12.4 5.0 0.1

Sum of the work: 14.5 kcal/mol. Energy above the relaxed shape: 14.4 kcal/mol

O=C[C@@H](O)[C@@H](O)CCCO:

atom x y z dx dy dz Fx Fy Fz work
O1 2.621 2.444 -1.798 -0.181 -0.074 -0.210 39.0 57.8 25.0 8.3
C2 1.673 2.425 -1.042 -0.060 0.032 -0.010 1.5 -38.9 -33.4 0.5
C3 0.791 1.256 -1.472 0.007 -0.031 -0.045 -15.3 53.2 111.9 3.4
O4 1.412 0.605 -2.416 0.073 0.079 0.047 -250.3 -215.7 26.2 17.0
C5 0.560 0.449 -0.145 0.101 0.035 0.068 -127.1 -32.2 -61.5 9.1
O6 -0.129 1.167 0.836 -0.048 -0.134 0.089 152.2 365.7 -459.2 48.6
C7 -0.512 -0.826 -0.726 -0.022 -0.119 -0.117 49.8 38.9 274.1 18.9
C8 -0.730 -1.893 0.437 -0.060 -0.064 0.021 137.3 96.2 -18.5 7.4
C9 -1.473 -1.551 1.626 0.069 -0.030 0.011 -92.9 93.6 4.4 4.6
O10 -0.815 -0.687 2.618 0.022 -0.043 0.115 101.0 -85.7 -170.4 6.8
H11 1.488 3.009 -0.126 0.074 -0.051 0.099 4.8 3.4 -9.9 0.4
H12 -0.072 1.698 -1.892 0.081 -0.061 -0.143 -42.7 5.5 6.4 2.4
H13 2.101 0.966 -2.624 -0.095 0.035 0.029 278.6 145.9 -82.3 11.9
H14 1.383 0.037 0.289 -0.016 0.061 0.142 64.0 -28.1 12.6 0.5
H15 -0.323 0.736 1.411 0.010 -0.036 -0.106 -145.6 -339.6 444.3 18.2
H16 -1.303 -0.295 -0.859 0.156 -0.032 -0.006 -120.9 72.5 -23.8 10.5
H17 -0.034 -0.955 -1.495 0.060 0.191 0.030 104.9 -73.1 -186.4 6.6
H18 -1.258 -2.533 -0.111 -0.127 0.146 -0.021 -37.9 -91.4 -29.1 4.0
H19 0.341 -2.093 0.823 0.037 0.078 0.049 -36.7 -21.0 -23.9 2.1
H20 -1.735 -2.450 2.022 0.042 -0.004 -0.121 -12.4 -55.3 43.7 2.8
H21 -2.558 -1.145 1.227 -0.081 -0.090 -0.066 55.2 -5.4 29.4 3.0
H22 -1.252 -0.344 3.272 0.132 0.134 0.001 -106.6 53.6 120.4 3.4

Sum of the work: 190.2 kcal/mol. Energy above the relaxed shape: 176.7 kcal/mol

Clc1ccc(C2CC2)o1:

atom x y z dx dy dz Fx Fy Fz work
Cl1 -1.629 3.749 -0.883 0.023 0.060 -0.037 -3.6 51.0 -3.3 -1.5
C2 -1.454 2.176 -0.626 -0.028 0.139 -0.091 -10.4 -179.7 62.3 15.2
C3 -2.256 0.852 -0.558 -0.039 -0.109 0.194 -123.0 246.0 -154.8 26.0
C4 -1.328 -0.005 -0.325 0.140 0.153 -0.065 -149.0 -330.4 -17.8 35.1
C5 -0.309 0.476 0.189 -0.019 0.148 -0.018 205.6 -200.9 109.5 17.8
C6 1.009 -0.260 0.822 0.112 0.022 0.012 -176.1 23.8 -110.1 10.3
C7 1.093 -1.702 0.646 -0.069 0.037 0.078 42.1 -40.2 -4.4 2.4
C8 1.984 -0.681 -0.064 -0.060 0.028 0.008 41.1 -25.0 -101.8 2.0
O9 -0.278 1.635 0.054 -0.026 -0.057 0.014 27.8 345.2 -33.4 10.4
H10 -3.253 1.000 -1.368 -0.058 0.029 -0.172 65.6 -31.1 67.3 8.1
H11 -1.722 -1.187 -0.277 0.052 0.001 -0.030 39.0 71.7 -2.4 -1.1
H12 1.198 0.063 1.701 0.031 -0.043 -0.083 35.5 54.6 129.9 6.0
H13 0.536 -2.358 0.005 0.063 -0.088 0.076 -17.2 12.1 -3.9 1.2
H14 1.578 -2.296 1.429 0.020 0.017 0.038 -4.1 12.3 -3.6 0.0
H15 1.955 -0.538 -1.205 0.025 0.006 -0.072 -18.2 -6.6 44.1 1.8
H16 2.975 -0.541 0.183 -0.068 0.037 -0.131 45.1 -2.8 22.4 3.1

Sum of the work: 136.8 kcal/mol. Energy above the relaxed shape: 137.2 kcal/mol

N=C(C[C@@H]1CO1)OCc1ccc([N+](=O)[O-])cc1:

atom x y z dx dy dz Fx Fy Fz work
N1 1.702 -0.454 2.322 -0.020 0.007 0.005 30.6 17.2 -1.8 0.3
C2 1.545 0.318 1.317 0.022 0.006 -0.017 -20.2 0.4 -0.3 0.2
C3 2.267 1.546 0.863 -0.040 0.015 -0.057 59.5 -20.1 58.5 3.0
C4 3.088 2.083 2.065 -0.022 -0.025 0.021 22.8 12.2 -52.6 1.0
C5 4.450 2.661 1.835 0.012 -0.013 0.008 -11.9 21.6 -5.2 0.2
O6 4.283 1.404 2.414 -0.004 0.025 0.001 1.5 -28.7 7.6 0.4
O7 0.531 0.136 0.442 0.020 0.040 -0.026 -14.3 -40.7 11.5 1.1
C8 -0.235 -1.099 0.733 0.045 -0.029 -0.006 -54.0 62.1 31.1 2.2
C9 -1.324 -1.148 -0.306 0.006 -0.009 0.020 6.0 -6.2 -33.9 0.3
C10 -1.082 -1.867 -1.520 0.026 0.006 -0.030 -3.0 7.1 42.8 0.7
C11 -2.070 -1.921 -2.473 -0.005 -0.003 0.022 21.0 -18.3 -29.1 0.3
C12 -3.228 -1.202 -2.289 0.016 0.012 0.021 -23.7 -3.3 -22.9 0.4
N13 -4.240 -1.267 -3.388 0.024 -0.012 -0.021 -13.9 33.5 63.5 1.0
O14 -5.276 -0.645 -3.177 0.021 -0.017 0.004 -3.4 2.2 -3.5 0.1
O15 -4.013 -1.907 -4.352 0.005 0.008 0.013 16.1 -34.3 -52.6 0.4
C16 -3.542 -0.462 -1.177 -0.043 0.013 -0.011 86.2 -29.2 16.6 2.1
C17 -2.518 -0.434 -0.190 0.011 0.010 -0.016 -11.3 -9.8 -10.3 0.0
H18 2.568 -0.174 2.839 0.029 -0.009 -0.001 -24.6 -6.5 -12.1 0.3
H19 1.620 2.302 0.530 0.011 0.026 -0.006 -22.5 17.7 -13.7 -0.1
H20 2.969 1.237 0.092 0.001 -0.015 -0.005 -1.0 5.1 -5.3 0.0
H21 2.551 2.458 2.889 0.009 -0.006 -0.007 -15.9 6.3 20.6 0.2
H22 4.855 2.676 0.814 0.001 0.002 -0.013 -4.1 -1.0 11.2 0.1
H23 4.817 3.442 2.515 0.007 0.006 0.016 -3.0 -8.1 -8.2 0.1
H24 -0.713 -0.975 1.787 0.004 0.006 0.055 22.8 -7.0 -40.0 1.1
H25 0.391 -1.939 0.730 0.028 0.010 -0.003 22.1 -24.5 -1.1 -0.2
H26 -0.151 -2.425 -1.586 0.029 -0.011 0.023 -5.0 1.8 -6.8 0.2
H27 -1.920 -2.516 -3.397 -0.006 -0.036 0.005 -6.7 14.1 17.4 0.2
H28 -4.435 0.019 -1.074 -0.002 -0.036 -0.005 -47.2 27.5 5.1 0.5
H29 -2.689 0.119 0.703 0.016 -0.006 -0.026 -3.0 8.7 13.7 0.2

Sum of the work: 16.2 kcal/mol. Energy above the relaxed shape: 16.3 kcal/mol